Proton affinities of C[N+]([O-])=CS(C)=O (computed, gas phase, 298.15 K, machine-learned potential, ±1.8 kJ/mol)

ion formed: atom; proton affinity (kJ/mol)
C[N+]([O-])=CS(C)=[OH+]: O; 890.3